Calculated tautomeric equilibria (gas phase, 298.15 K, ±0.018 eV)

tautomer A: tautomer B | ΔH (A to B) (eV) | ΔG (A to B) (eV)
- O=CC1CCCC(O)C1: OC=C1CCCC(O)C1 | 0.316 | 0.305